## Reaction thermochemistry, computed (gas phase, 298.15 K, from a machine-learned potential, ±0.03 eV)

reaction: type, ΔH (eV), Gibbs energy of reaction (eV)
- CC(=O)NN1CCC(O)CC1=O ⇌ CC(=O)NN1CCC(=O)CC1=O + [H][H]: loss of hydrogen from the alcohol, 0.791, 0.347
- CC(=O)NN1CCC(OC(C)=O)CC1=O + ClCl ⇌ CC(=O)NN1C(=O)CC(OC(C)=O)CC1Cl + Cl: chlorination of a saturated carbon, -1.329, -1.309
- CC(=O)NN1CCC(S(C)(=O)=O)CC1=O + O ⇌ CC(=O)O + CS(=O)(=O)C1CCN(N)C(=O)C1: hydrolysis of the C(=O)-N bond, 0.102, 0.004
- CC(=O)NN1CCC(S)CC1=O + O ⇌ CC(=O)O + NN1CCC(S)CC1=O: hydrolysis of the C(=O)-N bond, 0.099, 0.001
- CC(=O)NN1CCC([N+](=O)[O-])CC1=O + C ⇌ CC + O=CNN1CCC([N+](=O)[O-])CC1=O: exchange of groups with methane, 0.419, 0.412
- CC(=O)NN1CCCCC1=O + C ⇌ CC + O=CNN1CCCCC1=O: exchange of groups with methane, 0.416, 0.403